**Electron affinities of radicals, computed (gas phase, 298.15 K, from a machine-learned potential, ±0.4 kcal/mol)**

radical	anion	electron affinity (kcal/mol)
C=C[C](O)C#N	C=C[C-](O)C#N	34.8
C=CC([O])C(C)C	C=CC([O-])C(C)C	49.9
C=CC([O])C#CC	C=CC([O-])C#CC	52.3
C=CC([O])C(=C)C	C=CC([O-])C(=C)C	52.7
C=CC([O])C#N	C=CC([O-])C#N	68.7
C=CC(O)B([O])O	C=CC(O)B([O-])O	70.4